# Computed conformers (isolated molecules, atoms numbered as in the SMILES, hydrogens last, machine-learned potential, ±0.4 kJ/mol)

## C#C/C(=C/C=C)C(=O)C1CCC1

conformer	shape	energy above the lowest (kJ/mol)
1	C3-C4-C5-C6 180°; C2-C3-C7-O8 -167°; C3-C7-C9-C10 71°	0.0
2	C3-C4-C5-C6 -180°; C2-C3-C7-O8 -177°; C3-C7-C9-C10 180°	0.1
3	C3-C4-C5-C6 180°; C2-C3-C7-O8 172°; C3-C7-C9-C10 180°	1.0
4	C3-C4-C5-C6 180°; C2-C3-C7-O8 178°; C3-C7-C9-C10 176°	1.0

## C#C/C(=C\C=C)C(=O)C1CCC1

conformer	shape	energy above the lowest (kJ/mol)
1	C3-C4-C5-C6 180°; C2-C3-C7-O8 179°; C3-C7-C9-C10 179°	0.0
2	C3-C4-C5-C6 180°; C2-C3-C7-O8 177°; C3-C7-C9-C10 79°	0.9
3	C3-C4-C5-C6 180°; C2-C3-C7-O8 0°; C3-C7-C9-C10 178°	7.7
4	C3-C4-C5-C6 -180°; C2-C3-C7-O8 180°; C3-C7-C9-C10 -54°	13.1
5	C3-C4-C5-C6 -15°; C2-C3-C7-O8 178°; C3-C7-C9-C10 77°	16.0

## CCS(=O)(=O)NCC(C)=O

conformer	shape	energy above the lowest (kJ/mol)
1	C1-C2-S3-O4 -46°; C2-S3-N6-C7 74°; S3-N6-C7-C8 -98°; N6-C7-C8-C9 176°	0.0
2	C1-C2-S3-O4 -49°; C2-S3-N6-C7 99°; S3-N6-C7-C8 139°; N6-C7-C8-C9 -180°	0.1
3	C1-C2-S3-O4 55°; C2-S3-N6-C7 106°; S3-N6-C7-C8 136°; N6-C7-C8-C9 178°; hydrogen bond N6-H···O10 2.12 Å	0.2
4	C1-C2-S3-O4 -68°; C2-S3-N6-C7 69°; S3-N6-C7-C8 -98°; N6-C7-C8-C9 178°	1.6

## NC(=O)/C=C/C=C/C(F)(F)F

conformer	shape	energy above the lowest (kJ/mol)
1	H12-N1-C2-O3 -2°; N1-C2-C4-C5 180°; C4-C5-C6-C7 180°; C6-C7-C8-F9 -121°	0.0
2	H12-N1-C2-O3 -10°; N1-C2-C4-C5 24°; C4-C5-C6-C7 -179°; C6-C7-C8-F9 -120°	7.2
3	H12-N1-C2-O3 3°; N1-C2-C4-C5 177°; C4-C5-C6-C7 -36°; C6-C7-C8-F9 -2°	12.3
4	H12-N1-C2-O3 158°; N1-C2-C4-C5 -22°; C4-C5-C6-C7 -32°; C6-C7-C8-F9 -121°	19.2

## NC(=O)/C=C/C=C\C(F)(F)F

conformer	shape	energy above the lowest (kJ/mol)
1	H12-N1-C2-O3 1°; N1-C2-C4-C5 -180°; C4-C5-C6-C7 -180°; C6-C7-C8-F9 -122°	0.0
2	H12-N1-C2-O3 -161°; N1-C2-C4-C5 21°; C4-C5-C6-C7 178°; C6-C7-C8-F9 -132°	2.9
3	H12-N1-C2-O3 6°; N1-C2-C4-C5 178°; C4-C5-C6-C7 43°; C6-C7-C8-F9 -82°	10.6
4	H12-N1-C2-O3 157°; N1-C2-C4-C5 -29°; C4-C5-C6-C7 -49°; C6-C7-C8-F9 -39°	19.4
5	H12-N1-C2-O3 9°; N1-C2-C4-C5 -21°; C4-C5-C6-C7 46°; C6-C7-C8-F9 -84°	22.0

## NC(=O)/C=C\C=C/C(F)(F)F

conformer	shape	energy above the lowest (kJ/mol)
1	H12-N1-C2-O3 5°; N1-C2-C4-C5 177°; C4-C5-C6-C7 -180°; C6-C7-C8-F9 -61°	0.0
2	H12-N1-C2-O3 -1°; N1-C2-C4-C5 179°; C4-C5-C6-C7 180°; C6-C7-C8-F9 -120°	2.9
3	H12-N1-C2-O3 -10°; N1-C2-C4-C5 46°; C4-C5-C6-C7 -174°; C6-C7-C8-F9 56°	10.2
4	H12-N1-C2-O3 -165°; N1-C2-C4-C5 -161°; C4-C5-C6-C7 70°; C6-C7-C8-F9 6°	26.6